**Calculated deprotonation enthalpies of CS(=O)CC#N (isolated molecules, 298.15 K, ±0.4 kcal/mol)**

ion formed: atom | deprotonation enthalpy (kcal/mol)
CS(=O)[CH-]C#N: C | 344.8
[CH2-]S(=O)CC#N: C | 362.5